Acidities of C=C=CCc1ccc(N)cc1, calculated (isolated molecules, 298.15 K, ±2 kJ/mol):

ion formed	atom	deprotonation enthalpy (kJ/mol)
C=C=CCc1ccc([NH-])cc1	N	1529